Electron affinities of radicals (calculated, isolated molecules, 298.15 K, ±3 kJ/mol)

radical	anion	electron affinity (kJ/mol)
[CH2]C(=O)Nc1n[nH]cc1OC(F)(F)F	[CH2-]C(=O)Nc1n[nH]cc1OC(F)(F)F	187
CC(=O)[N]c1n[nH]cc1OC(F)(F)F	CC(=O)[N-]c1n[nH]cc1OC(F)(F)F	269
CC(=O)NC1=N[N]C=C1OC(F)(F)F	CC(=O)Nc1n[n-]cc1OC(F)(F)F	326
[CH2]C(=O)Nc1nc(C(=O)O)cnc1B(O)O	[CH2-]C(=O)Nc1nc(C(=O)O)cnc1B(O)O	240
CC(=O)[N]c1nc(C(=O)O)cnc1B(O)O	CC(=O)[N-]c1nc(C(=O)O)cnc1B(O)O	350
CC(=O)Nc1nc(C([O])=O)cnc1B(O)O	CC(=O)Nc1nc(C(=O)[O-])cnc1B(O)O	375
CC(=O)Nc1nc(C(=O)O)cnc1B([O])O	CC(=O)Nc1nc(C(=O)O)cnc1B([O-])O	425
[CH2]C(=O)Nc1nc2ccnc(CN)c2[nH]1	[CH2-]C(=O)Nc1nc2ccnc(CN)c2[nH]1	258
CC(=O)[N]c1nc2ccnc(CN)c2[nH]1	CC(=O)[N-]c1nc2ccnc(CN)c2[nH]1	340
CC(=O)NC1=Nc2ccnc(CN)c2[N]1	CC(=O)Nc1nc2ccnc(CN)c2[n-]1	347
[CH2]C(=O)Nc1nccc(C(=O)OCF)n1	[CH2-]C(=O)Nc1nccc(C(=O)OCF)n1	209
CC(=O)[N]c1nccc(C(=O)OCF)n1	CC(=O)[N-]c1nccc(C(=O)OCF)n1	333
[CH2]C(=O)Nc1nccc(C=CBr)n1	[CH2-]C(=O)Nc1nccc(C=CBr)n1	206
CC(=O)[N]c1nccc(C=CBr)n1	CC(=O)[N-]c1nccc(C=CBr)n1	303
[CH2]C(=O)Nc1ncn[nH]1	[CH2-]C(=O)Nc1ncn[nH]1	236
CC(=O)NC1=NC=N[N]1	CC(=O)Nc1ncn[n-]1	320
[CH2]C(=O)Nc1ncnc2ccccc12	[CH2-]C(=O)Nc1ncnc2ccccc12	229
CC(=O)[N]c1ncnc2ccccc12	CC(=O)[N-]c1ncnc2ccccc12	319
[CH2]C(=O)Nc1ncnc2nc3c(cc12)CC(OC(F)(F)F)CC3	[CH2-]C(=O)Nc1ncnc2nc3c(cc12)CC(OC(F)(F)F)CC3	261
CC(=O)[N]c1ncnc2nc3c(cc12)CC(OC(F)(F)F)CC3	CC(=O)[N-]c1ncnc2nc3c(cc12)CC(OC(F)(F)F)CC3	355